Computed reaction enthalpies from bond strengths (gas phase, 298.15 K, bond dissociation enthalpies in kJ/mol, ±2 kJ/mol):

N#CC1=CCCC1c1ccc(F)cc1 + ammonia, N → N#CC1=CCCC1N + fluorobenzene, Fc1ccccc1: ΔH 42 kJ/mol
  broken: C-C in N#CC1=CCCC1c1ccc(F)cc1 374, N-H in ammonia, N 449
  formed: C-N in N#CC1=CCCC1N 305, C-H in fluorobenzene, Fc1ccccc1 476

C=CC(=O)OCC=O + chloromethane, CCl → CC=CC(=O)OCC=O + hydrogen chloride, Cl: ΔH -46 kJ/mol
  broken: C-H in C=CC(=O)OCC=O 471, C-Cl in chloromethane, CCl 350
  formed: C-C in CC=CC(=O)OCC=O 436, H-Cl in hydrogen chloride, Cl 431